# Enthalpies of homolysis (computed, gas phase, 298.15 K, some bonds left out, ±0.6 kcal/mol)

## C=CC(OCC(C)=O)(c1cn[nH]n1)C(C)O

{"bond": "C-H", "radicals_formed": "C=CC(OCC(C)=O)(c1[c]n[nH]n1)C(C)O + [H]", "enthalpy_of_homolysis_kcal_per_mol": 120.2}
{"bond": "C-H", "radicals_formed": "[CH]=CC(OCC(C)=O)(c1cn[nH]n1)C(C)O + [H]", "enthalpy_of_homolysis_kcal_per_mol": 111.4}
{"bond": "N-H", "radicals_formed": "C=CC(OCC(C)=O)(C1=N[N]N=C1)C(C)O + [H]", "enthalpy_of_homolysis_kcal_per_mol": 109.9}
{"bond": "C-H", "radicals_formed": "C=[C]C(OCC(C)=O)(c1cn[nH]n1)C(C)O + [H]", "enthalpy_of_homolysis_kcal_per_mol": 109.6}
{"bond": "O-H", "radicals_formed": "C=CC(OCC(C)=O)(c1cn[nH]n1)C(C)[O] + [H]", "enthalpy_of_homolysis_kcal_per_mol": 107.7}
{"bond": "C-H", "radicals_formed": "[CH2]C(O)C(C=C)(OCC(C)=O)c1cn[nH]n1 + [H]", "enthalpy_of_homolysis_kcal_per_mol": 102.8}
{"bond": "C-H", "radicals_formed": "[CH2]C(=O)COC(C=C)(c1cn[nH]n1)C(C)O + [H]", "enthalpy_of_homolysis_kcal_per_mol": 95.6}
{"bond": "C-C", "radicals_formed": "C=C[C](OCC(C)=O)C(C)O + [c]1cn[nH]n1", "enthalpy_of_homolysis_kcal_per_mol": 94.5}
{"bond": "C-H", "radicals_formed": "C=CC(OCC(C)=O)([C](C)O)c1cn[nH]n1 + [H]", "enthalpy_of_homolysis_kcal_per_mol": 93.9}
{"bond": "C-C", "radicals_formed": "[CH]=C + CC(=O)CO[C](c1cn[nH]n1)C(C)O", "enthalpy_of_homolysis_kcal_per_mol": 88.4}
{"bond": "C-C", "radicals_formed": "C=CC([CH]O)(OCC(C)=O)c1cn[nH]n1 + [CH3]", "enthalpy_of_homolysis_kcal_per_mol": 86.2}
{"bond": "C-C", "radicals_formed": "C=CC(OC[C]=O)(c1cn[nH]n1)C(C)O + [CH3]", "enthalpy_of_homolysis_kcal_per_mol": 85.5}
{"bond": "C-H", "radicals_formed": "C=CC(O[CH]C(C)=O)(c1cn[nH]n1)C(C)O + [H]", "enthalpy_of_homolysis_kcal_per_mol": 84.8}
{"bond": "C-C", "radicals_formed": "[CH2]OC(C=C)(c1cn[nH]n1)C(C)O + C[C]=O", "enthalpy_of_homolysis_kcal_per_mol": 80.8}
{"bond": "C-O", "radicals_formed": "C=CC([O])(c1cn[nH]n1)C(C)O + [CH2]C(C)=O", "enthalpy_of_homolysis_kcal_per_mol": 78.6}
{"bond": "C-C", "radicals_formed": "C=C[C](OCC(C)=O)c1cn[nH]n1 + C[CH]O", "enthalpy_of_homolysis_kcal_per_mol": 66.9}
{"bond": "C-O", "radicals_formed": "C=C[C](c1cn[nH]n1)C(C)O + CC(=O)C[O]", "enthalpy_of_homolysis_kcal_per_mol": 66.6}

## C=CC([Si](C)(CBr)c1ccccc1)S(N)(=O)=O

{"bond": "C-H", "radicals_formed": "C=CC([Si](C)(CBr)c1cc[c]cc1)S(N)(=O)=O + [H]", "enthalpy_of_homolysis_kcal_per_mol": 112.7}
{"bond": "C-H", "radicals_formed": "C=CC([Si](C)(CBr)c1c[c]ccc1)S(N)(=O)=O + [H]", "enthalpy_of_homolysis_kcal_per_mol": 112.5}
{"bond": "C-H", "radicals_formed": "[CH]=CC([Si](C)(CBr)c1ccccc1)S(N)(=O)=O + [H]", "enthalpy_of_homolysis_kcal_per_mol": 111.8}
{"bond": "C-H", "radicals_formed": "C=CC([Si](C)(CBr)c1[c]cccc1)S(N)(=O)=O + [H]", "enthalpy_of_homolysis_kcal_per_mol": 110.8}
{"bond": "C-H", "radicals_formed": "C=[C]C([Si](C)(CBr)c1ccccc1)S(N)(=O)=O + [H]", "enthalpy_of_homolysis_kcal_per_mol": 108.2}
{"bond": "N-H", "radicals_formed": "C=CC([Si](C)(CBr)c1ccccc1)S([NH])(=O)=O + [H]", "enthalpy_of_homolysis_kcal_per_mol": 106.5}
{"bond": "C-Si", "radicals_formed": "C=CC([Si](C)CBr)S(N)(=O)=O + [c]1ccccc1", "enthalpy_of_homolysis_kcal_per_mol": 103.3}
{"bond": "C-H", "radicals_formed": "[CH2][Si](CBr)(c1ccccc1)C(C=C)S(N)(=O)=O + [H]", "enthalpy_of_homolysis_kcal_per_mol": 102.3}
{"bond": "C-C", "radicals_formed": "[CH]=C + C[Si]([CH]S(N)(=O)=O)(CBr)c1ccccc1", "enthalpy_of_homolysis_kcal_per_mol": 100.1}
{"bond": "C-H", "radicals_formed": "C=CC([Si](C)([CH]Br)c1ccccc1)S(N)(=O)=O + [H]", "enthalpy_of_homolysis_kcal_per_mol": 96.3}
{"bond": "C-Si", "radicals_formed": "C=CC([Si](CBr)c1ccccc1)S(N)(=O)=O + [CH3]", "enthalpy_of_homolysis_kcal_per_mol": 94.8}
{"bond": "C-Si", "radicals_formed": "C=CC([Si](C)c1ccccc1)S(N)(=O)=O + [CH2]Br", "enthalpy_of_homolysis_kcal_per_mol": 91.2}
{"bond": "C-H", "radicals_formed": "C=C[C]([Si](C)(CBr)c1ccccc1)S(N)(=O)=O + [H]", "enthalpy_of_homolysis_kcal_per_mol": 86.7}
{"bond": "C-Si", "radicals_formed": "C=C[CH]S(N)(=O)=O + C[Si](CBr)c1ccccc1", "enthalpy_of_homolysis_kcal_per_mol": 78.8}
{"bond": "N-S", "radicals_formed": "C=CC([S](=O)=O)[Si](C)(CBr)c1ccccc1 + [NH2]", "enthalpy_of_homolysis_kcal_per_mol": 76.7}
{"bond": "C-Br", "radicals_formed": "[CH2][Si](C)(c1ccccc1)C(C=C)S(N)(=O)=O + [Br]", "enthalpy_of_homolysis_kcal_per_mol": 69.2}
{"bond": "C-S", "radicals_formed": "C=C[CH][Si](C)(CBr)c1ccccc1 + N[S](=O)=O", "enthalpy_of_homolysis_kcal_per_mol": 63.0}

## C=CC(c1cnsn1)(C(N)[N+](=O)[O-])C(Br)(NC(C)=O)[N+](=O)[O-]

{"bond": "C-H", "radicals_formed": "C=CC(c1[c]nsn1)(C(N)[N+](=O)[O-])C(Br)(NC(C)=O)[N+](=O)[O-] + [H]", "enthalpy_of_homolysis_kcal_per_mol": 112.7}
{"bond": "C-H", "radicals_formed": "[CH]=CC(c1cnsn1)(C(N)[N+](=O)[O-])C(Br)(NC(C)=O)[N+](=O)[O-] + [H]", "enthalpy_of_homolysis_kcal_per_mol": 111.4}
{"bond": "N-H", "radicals_formed": "C=CC(c1cnsn1)(C(N)[N+](=O)[O-])C(Br)([N]C(C)=O)[N+](=O)[O-] + [H]", "enthalpy_of_homolysis_kcal_per_mol": 109.1}
{"bond": "C-H", "radicals_formed": "C=[C]C(c1cnsn1)(C(N)[N+](=O)[O-])C(Br)(NC(C)=O)[N+](=O)[O-] + [H]", "enthalpy_of_homolysis_kcal_per_mol": 107.9}
{"bond": "N-H", "radicals_formed": "C=CC(c1cnsn1)(C([NH])[N+](=O)[O-])C(Br)(NC(C)=O)[N+](=O)[O-] + [H]", "enthalpy_of_homolysis_kcal_per_mol": 105.3}
{"bond": "C-H", "radicals_formed": "[CH2]C(=O)NC(Br)([N+](=O)[O-])C(C=C)(c1cnsn1)C(N)[N+](=O)[O-] + [H]", "enthalpy_of_homolysis_kcal_per_mol": 98.3}
{"bond": "C-N", "radicals_formed": "C=CC(c1cnsn1)(C(N)[N+](=O)[O-])C([NH])(Br)[N+](=O)[O-] + C[C]=O", "enthalpy_of_homolysis_kcal_per_mol": 92.4}
{"bond": "C-C", "radicals_formed": "C=CC(c1cnsn1)(C(N)[N+](=O)[O-])C(Br)(N[C]=O)[N+](=O)[O-] + [CH3]", "enthalpy_of_homolysis_kcal_per_mol": 91.2}
{"bond": "C-C", "radicals_formed": "[CH]=C + CC(=O)NC(Br)([C](c1cnsn1)C(N)[N+](=O)[O-])[N+](=O)[O-]", "enthalpy_of_homolysis_kcal_per_mol": 87.9}
{"bond": "C-N", "radicals_formed": "C=CC([C](Br)[N+](=O)[O-])(c1cnsn1)C(N)[N+](=O)[O-] + CC([NH])=O", "enthalpy_of_homolysis_kcal_per_mol": 86.9}
{"bond": "C-N", "radicals_formed": "C=CC([CH][N+](=O)[O-])(c1cnsn1)C(Br)(NC(C)=O)[N+](=O)[O-] + [NH2]", "enthalpy_of_homolysis_kcal_per_mol": 86.2}
{"bond": "C-C", "radicals_formed": "C=C[C](C(N)[N+](=O)[O-])C(Br)(NC(C)=O)[N+](=O)[O-] + [c]1cnsn1", "enthalpy_of_homolysis_kcal_per_mol": 84.8}
{"bond": "C-H", "radicals_formed": "C=CC([C](N)[N+](=O)[O-])(c1cnsn1)C(Br)(NC(C)=O)[N+](=O)[O-] + [H]", "enthalpy_of_homolysis_kcal_per_mol": 83.7}
{"bond": "C-C", "radicals_formed": "C=C[C](c1cnsn1)C(N)[N+](=O)[O-] + CC(=O)N[C](Br)[N+](=O)[O-]", "enthalpy_of_homolysis_kcal_per_mol": 51.9}
{"bond": "C-Br", "radicals_formed": "C=CC([C](NC(C)=O)[N+](=O)[O-])(c1cnsn1)C(N)[N+](=O)[O-] + [Br]", "enthalpy_of_homolysis_kcal_per_mol": 51.2}
{"bond": "C-C", "radicals_formed": "C=C[C](c1cnsn1)C(Br)(NC(C)=O)[N+](=O)[O-] + N[CH][N+](=O)[O-]", "enthalpy_of_homolysis_kcal_per_mol": 49.0}

## C=CC(c1nnsn1)(C(C)C(Br)Br)n1cnnn1

{"bond": "C-H", "radicals_formed": "C=CC(c1nnsn1)(C(C)C(Br)Br)n1[c]nnn1 + [H]", "enthalpy_of_homolysis_kcal_per_mol": 120.7}
{"bond": "C-H", "radicals_formed": "[CH]=CC(c1nnsn1)(C(C)C(Br)Br)n1cnnn1 + [H]", "enthalpy_of_homolysis_kcal_per_mol": 112.2}
{"bond": "C-H", "radicals_formed": "C=[C]C(c1nnsn1)(C(C)C(Br)Br)n1cnnn1 + [H]", "enthalpy_of_homolysis_kcal_per_mol": 110.5}
{"bond": "C-H", "radicals_formed": "[CH2]C(C(Br)Br)C(C=C)(c1nnsn1)n1cnnn1 + [H]", "enthalpy_of_homolysis_kcal_per_mol": 102.8}
{"bond": "C-H", "radicals_formed": "C=CC(c1nnsn1)(C(C)[C](Br)Br)n1cnnn1 + [H]", "enthalpy_of_homolysis_kcal_per_mol": 96.5}
{"bond": "C-H", "radicals_formed": "C=CC([C](C)C(Br)Br)(c1nnsn1)n1cnnn1 + [H]", "enthalpy_of_homolysis_kcal_per_mol": 93.9}
{"bond": "C-C", "radicals_formed": "C=CC([CH]C(Br)Br)(c1nnsn1)n1cnnn1 + [CH3]", "enthalpy_of_homolysis_kcal_per_mol": 87.8}
{"bond": "C-C", "radicals_formed": "C=C[C](C(C)C(Br)Br)n1cnnn1 + [c]1nnsn1", "enthalpy_of_homolysis_kcal_per_mol": 87.0}
{"bond": "C-C", "radicals_formed": "C=CC([CH]C)(c1nnsn1)n1cnnn1 + Br[CH]Br", "enthalpy_of_homolysis_kcal_per_mol": 85.6}
{"bond": "C-C", "radicals_formed": "[CH]=C + CC([C](c1nnsn1)n1cnnn1)C(Br)Br", "enthalpy_of_homolysis_kcal_per_mol": 82.4}
{"bond": "C-N", "radicals_formed": "C=C[C](c1nnsn1)C(C)C(Br)Br + C1=NN=N[N]1", "enthalpy_of_homolysis_kcal_per_mol": 73.6}
{"bond": "C-Br", "radicals_formed": "C=CC(c1nnsn1)(C(C)[CH]Br)n1cnnn1 + [Br]", "enthalpy_of_homolysis_kcal_per_mol": 63.7}
{"bond": "C-C", "radicals_formed": "C=C[C](c1nnsn1)n1cnnn1 + C[CH]C(Br)Br", "enthalpy_of_homolysis_kcal_per_mol": 61.0}

## C=CC1(C(=O)CS)CCCCC(N(C)C)C1

{"bond": "C-H", "radicals_formed": "[CH]=CC1(C(=O)CS)CCCCC(N(C)C)C1 + [H]", "enthalpy_of_homolysis_kcal_per_mol": 111.1}
{"bond": "C-H", "radicals_formed": "C=[C]C1(C(=O)CS)CCCCC(N(C)C)C1 + [H]", "enthalpy_of_homolysis_kcal_per_mol": 107.7}
{"bond": "C-H", "radicals_formed": "C=CC1(C(=O)CS)CC[CH]CC(N(C)C)C1 + [H]", "enthalpy_of_homolysis_kcal_per_mol": 98.4}
{"bond": "C-H", "radicals_formed": "C=CC1(C(=O)CS)CCC[CH]C(N(C)C)C1 + [H]", "enthalpy_of_homolysis_kcal_per_mol": 98.0}
{"bond": "C-H", "radicals_formed": "C=CC1(C(=O)CS)[CH]C(N(C)C)CCCC1 + [H]", "enthalpy_of_homolysis_kcal_per_mol": 97.8}
{"bond": "C-H", "radicals_formed": "C=CC1(C(=O)CS)[CH]CCCC(N(C)C)C1 + [H]", "enthalpy_of_homolysis_kcal_per_mol": 97.6}
{"bond": "C-H", "radicals_formed": "C=CC1(C(=O)CS)C[CH]CCC(N(C)C)C1 + [H]", "enthalpy_of_homolysis_kcal_per_mol": 97.3}
{"bond": "C-H", "radicals_formed": "[CH2]N(C)C1CCCCC(C=C)(C(=O)CS)C1 + [H]", "enthalpy_of_homolysis_kcal_per_mol": 93.0}
{"bond": "C-H", "radicals_formed": "C=CC1(C(=O)CS)CCCC[C](N(C)C)C1 + [H]", "enthalpy_of_homolysis_kcal_per_mol": 91.1}
{"bond": "S-H", "radicals_formed": "C=CC1(C(=O)C[S])CCCCC(N(C)C)C1 + [H]", "enthalpy_of_homolysis_kcal_per_mol": 87.4}
{"bond": "C-C", "radicals_formed": "[CH]=C + CN(C)C1CCCC[C](C(=O)CS)C1", "enthalpy_of_homolysis_kcal_per_mol": 86.0}
{"bond": "C-H", "radicals_formed": "C=CC1(C(=O)[CH]S)CCCCC(N(C)C)C1 + [H]", "enthalpy_of_homolysis_kcal_per_mol": 80.7}
{"bond": "C-N", "radicals_formed": "C=CC1(C(=O)CS)CCCCC([N]C)C1 + [CH3]", "enthalpy_of_homolysis_kcal_per_mol": 77.0}
{"bond": "C-C", "radicals_formed": "C=CC1([C]=O)CCCCC(N(C)C)C1 + [CH2]S", "enthalpy_of_homolysis_kcal_per_mol": 76.4}
{"bond": "C-N", "radicals_formed": "C=CC1(C(=O)CS)C[CH]CCCC1 + C[N]C", "enthalpy_of_homolysis_kcal_per_mol": 75.9}
{"bond": "C-S", "radicals_formed": "[CH2]C(=O)C1(C=C)CCCCC(N(C)C)C1 + [SH]", "enthalpy_of_homolysis_kcal_per_mol": 67.8}
{"bond": "C-C", "radicals_formed": "C=C[C]1CCCCC(N(C)C)C1 + O=[C]CS", "enthalpy_of_homolysis_kcal_per_mol": 65.0}

## C=CC1(C(C)(C)C)CCCCC1C(=O)OC

{"bond": "C-H", "radicals_formed": "[CH]=CC1(C(C)(C)C)CCCCC1C(=O)OC + [H]", "enthalpy_of_homolysis_kcal_per_mol": 109.6}
{"bond": "C-H", "radicals_formed": "C=[C]C1(C(C)(C)C)CCCCC1C(=O)OC + [H]", "enthalpy_of_homolysis_kcal_per_mol": 106.6}
{"bond": "C-H", "radicals_formed": "[CH2]C(C)(C)C1(C=C)CCCCC1C(=O)OC + [H]", "enthalpy_of_homolysis_kcal_per_mol": 101.5}
{"bond": "C-O", "radicals_formed": "C=CC1(C(C)(C)C)CCCCC1[C]=O + C[O]", "enthalpy_of_homolysis_kcal_per_mol": 99.7}
{"bond": "C-H", "radicals_formed": "C=CC1(C(C)(C)C)CCC[CH]C1C(=O)OC + [H]", "enthalpy_of_homolysis_kcal_per_mol": 99.4}
{"bond": "C-H", "radicals_formed": "C=CC1(C(C)(C)C)CC[CH]CC1C(=O)OC + [H]", "enthalpy_of_homolysis_kcal_per_mol": 99.0}
{"bond": "C-H", "radicals_formed": "C=CC1(C(C)(C)C)C[CH]CCC1C(=O)OC + [H]", "enthalpy_of_homolysis_kcal_per_mol": 98.5}
{"bond": "C-H", "radicals_formed": "C=CC1(C(C)(C)C)[CH]CCCC1C(=O)OC + [H]", "enthalpy_of_homolysis_kcal_per_mol": 98.3}
{"bond": "C-H", "radicals_formed": "C=CC1(C(C)(C)C)CCCC[C]1C(=O)OC + [H]", "enthalpy_of_homolysis_kcal_per_mol": 97.2}
{"bond": "C-C", "radicals_formed": "[CH]=C + COC(=O)C1CCCC[C]1C(C)(C)C", "enthalpy_of_homolysis_kcal_per_mol": 92.1}
{"bond": "C-C", "radicals_formed": "C=CC1(C(C)(C)C)[CH]CCCC1 + CO[C]=O", "enthalpy_of_homolysis_kcal_per_mol": 89.3}
{"bond": "C-O", "radicals_formed": "C=CC1(C(C)(C)C)CCCCC1C([O])=O + [CH3]", "enthalpy_of_homolysis_kcal_per_mol": 86.9}
{"bond": "C-C", "radicals_formed": "C=CC1([C](C)C)CCCCC1C(=O)OC + [CH3]", "enthalpy_of_homolysis_kcal_per_mol": 82.8}
{"bond": "C-C", "radicals_formed": "C=C[C]1CCCCC1C(=O)OC + C[C](C)C", "enthalpy_of_homolysis_kcal_per_mol": 63.1}